## Bond strengths of CC(C)c1cc(O)nc(CO)c1 (calculated, gas phase, 298.15 K, from a machine-learned potential, ±0.02 eV)

bond: radicals formed; bond dissociation enthalpy (eV)
- C-C: [CH3] (methyl radical) + C[CH]c1cc(O)nc(CO)c1; 3.368
- C-H: CC(C)c1cc(O)nc([CH]O)c1 + [H] (hydrogen atom); 3.440
- C-O: [CH2]c1cc(C(C)C)cc(O)n1 + [OH] (hydroxyl radical); 3.616
- C-H: C[C](C)c1cc(O)nc(CO)c1 + [H] (hydrogen atom); 3.789
- O-H: CC(C)c1cc([O])nc(CO)c1 + [H] (hydrogen atom); 4.094
- C-C: CC(C)c1c[c]nc(O)c1 + [CH2]O; 4.257
- C-H: [CH2]C(C)c1cc(O)nc(CO)c1 + [H] (hydrogen atom); 4.412
- C-C: C[CH]C (isopropyl radical) + OCc1c[c]cc(O)n1; 4.418
- O-H: CC(C)c1cc(O)nc(C[O])c1 + [H] (hydrogen atom); 4.579
- C-H: CC(C)c1[c]c(CO)nc(O)c1 + [H] (hydrogen atom); 4.952
- C-O: CC(C)c1c[c]nc(CO)c1 + [OH] (hydroxyl radical); 4.993
- C-H: CC(C)c1[c]c(O)nc(CO)c1 + [H] (hydrogen atom); 4.995